**Computed bond lengths and angles (isolated molecules, atoms numbered as in the SMILES, hydrogens last)**

C=C(C)CC(=O)OC(=O)C[SiH3]

bond	length (Å)
C1=C2	1.334
C2-C3	1.497
C2-C4	1.511
C4-C5	1.505
C5=O6	1.192
C5-O7	1.395
O7-C8	1.371
C8=O9	1.199
C8-C10	1.489
C10-Si11	1.889

angle	value (degrees)
C1-C2-C3	122.8
C1-C2-C4	122.1
C3-C2-C4	115.1
C2-C4-C5	115.0
C4-C5-O6	124.9
C4-C5-O7	118.2
O6-C5-O7	116.8
C5-O7-C8	122.9
O7-C8-O9	124.1
O7-C8-C10	110.3
O9-C8-C10	125.5
C8-C10-Si11	112.8

C=C(C)CC(=O)OC(=O)Cc1ccc(F)cc1

bond	length (Å)
C1=C2	1.333
C2-C3	1.499
C2-C4	1.507
C4-C5	1.508
C5=O6	1.190
C5-O7	1.404
O7-C8	1.364
C8=O9	1.198
C8-C10	1.508
C10-C11	1.509
C11:C12	1.394
C12:C13	1.389
C13:C14	1.383
C14-F15	1.343
C14:C16	1.382
C16:C17	1.390
C17:C11	1.393

angle	value (degrees)
C1-C2-C3	122.9
C1-C2-C4	121.1
C3-C2-C4	116.0
C2-C4-C5	112.2
C4-C5-O6	126.2
C4-C5-O7	115.9
O6-C5-O7	117.7
C5-O7-C8	120.6
O7-C8-O9	123.9
O7-C8-C10	110.3
O9-C8-C10	125.8
C8-C10-C11	110.0
C10-C11-C12	120.7
C10-C11-C17	120.2

C=CCC(=O)OC(=O)CB(O)O

bond	length (Å)
C1=C2	1.330
C2-C3	1.502
C3-C4	1.502
C4=O5	1.204
C4-O6	1.356
O6-C7	1.424
C7=O8	1.188
C7-C9	1.479
C9-B10	1.599
B10-O11	1.360
B10-O12	1.351

angle	value (degrees)
C1-C2-C3	123.2
C2-C3-C4	111.5
C3-C4-O5	125.6
C3-C4-O6	111.6
O5-C4-O6	122.7
C4-O6-C7	116.6
O6-C7-O8	119.6
O6-C7-C9	111.8
O8-C7-C9	128.6
C7-C9-B10	112.8
C9-B10-O11	114.9
C9-B10-O12	125.7
O11-B10-O12	119.4